## Calculated conformers (isolated molecules, atoms numbered as in the SMILES, hydrogens last, from a machine-learned potential, ±0.004 eV)

### C(=C/[C@@H]1CCC[C@H]2CCCC[C@H]21)/c1ccc2cn[nH]c2c1

conformer: shape, relative energy (eV)
1: C1-C2-C3-C4 -132°; C2-C1-C13-C14 -39°; C2 on C3 axial; C8 on C7 equatorial; C11 on C12 axial; C6 on C7 axial; C3 on C12 equatorial, 0.000
2: C1-C2-C3-C4 -176°; C2-C1-C13-C14 -130°; C2 on C3 axial; C8 on C7 equatorial; C11 on C12 axial; C6 on C7 axial; C3 on C12 equatorial, 0.034
3: C1-C2-C3-C4 -179°; C2-C1-C13-C14 38°; C2 on C3 axial; C8 on C7 equatorial; C11 on C12 axial; C6 on C7 axial; C3 on C12 equatorial, 0.035
4: C1-C2-C3-C4 -155°; C2-C1-C13-C14 -123°; C2 on C3 axial; C8 on C7 equatorial; C11 on C12 axial; C6 on C7 axial; C3 on C12 equatorial, 0.047
5: C1-C2-C3-C4 -118°; C2-C1-C13-C14 46°, 0.157

### C(=C\[C@@H]1CCC[C@@H]2CCCC[C@@H]21)/c1ccc2cn[nH]c2c1

1: C1-C2-C3-C4 3°; C2-C1-C13-C14 5°; C2 on C3 equatorial; C8 on C7 equatorial; C11 on C12 axial; C6 on C7 axial; C3 on C12 equatorial, 0.000
2: C1-C2-C3-C4 0°; C2-C1-C13-C14 -15°; C2 on C3 equatorial; C8 on C7 equatorial; C11 on C12 axial; C6 on C7 axial; C3 on C12 equatorial, 0.003
3: C1-C2-C3-C4 -121°; C2-C1-C13-C14 14°; C2 on C3 equatorial; C8 on C7 equatorial; C11 on C12 axial; C6 on C7 axial; C3 on C12 equatorial, 0.005
4: C1-C2-C3-C4 -126°; C2-C1-C13-C14 -154°; C2 on C3 equatorial; C8 on C7 equatorial; C11 on C12 axial; C6 on C7 axial; C3 on C12 equatorial, 0.024
5: C1-C2-C3-C4 146°; C2-C1-C13-C14 154°; C2 on C3 equatorial; C8 on C7 equatorial; C11 on C12 axial; C6 on C7 axial; C3 on C12 equatorial, 0.091

### C(=C/[C@@H]1CCC[C@@H]2CCSC[C@@H]2C1)/c1cn[nH]c1

1: C1-C2-C3-C4 -137°; C2-C1-C14-C15 -27°; C6 on C7 equatorial; C13 on C12 axial, 0.000
2: C1-C2-C3-C4 -99°; C2-C1-C14-C15 24°; C6 on C7 equatorial; C13 on C12 axial, 0.005
3: C1-C2-C3-C4 -149°; C2-C1-C14-C15 163°; C6 on C7 axial; C13 on C12 equatorial, 0.022
4: C1-C2-C3-C4 -147°; C2-C1-C14-C15 39°; C6 on C7 equatorial; C13 on C12 axial, 0.067
5: C1-C2-C3-C4 -148°; C2-C1-C14-C15 -15°, 0.129

### C(=C/[C@@H]1CCC[C@H]2CCSC[C@@H]2C1)/c1cn[nH]c1

1: C1-C2-C3-C4 -147°; C2-C1-C14-C15 165°; C6 on C7 equatorial; C13 on C12 equatorial, 0.000
2: C1-C2-C3-C4 -142°; C2-C1-C14-C15 162°; C6 on C7 equatorial; C13 on C12 equatorial, 0.045
3: C1-C2-C3-C4 -147°; C2-C1-C14-C15 -18°; C6 on C7 equatorial; C13 on C12 equatorial, 0.046
4: C1-C2-C3-C4 -140°; C2-C1-C14-C15 -20°; C6 on C7 equatorial; C13 on C12 equatorial, 0.046
5: C1-C2-C3-C4 -93°; C2-C1-C14-C15 24°; C6 on C7 equatorial; C13 on C12 equatorial, 0.054

### C(=C/[C@@H]1CCC[C@H]2CCSC[C@H]2C1)/c1cn[nH]c1

1: C1-C2-C3-C4 -146°; C2-C1-C14-C15 162°; C6 on C7 equatorial; C13 on C12 axial, 0.000
2: C1-C2-C3-C4 -138°; C2-C1-C14-C15 -26°; C6 on C7 equatorial; C13 on C12 axial, 0.018
3: C1-C2-C3-C4 -100°; C2-C1-C14-C15 24°; C6 on C7 equatorial; C13 on C12 axial, 0.024
4: C1-C2-C3-C4 -97°; C2-C1-C14-C15 -158°; C6 on C7 equatorial; C13 on C12 axial, 0.027
5: C1-C2-C3-C4 -145°; C2-C1-C14-C15 167°, 0.136

### C(=C/[C@@H]1CCC[C@@H]2CNc3[nH]cnc3C[C@@H]21)/c1ccccc1

1: C1-C2-C3-C4 -129°; C2-C1-C17-C18 141°; C2 on C3 equatorial; C8 on C7 equatorial; C15 on C16 axial, 0.000
2: C1-C2-C3-C4 -126°; C2-C1-C17-C18 52°; C2 on C3 equatorial; C8 on C7 equatorial; C15 on C16 axial, 0.018
3: C1-C2-C3-C4 174°; C2-C1-C17-C18 63°; C2 on C3 equatorial; C8 on C7 equatorial; C15 on C16 axial, 0.020
4: C1-C2-C3-C4 -154°; C2-C1-C17-C18 -119°; C2 on C3 equatorial; C8 on C7 equatorial; C15 on C16 axial, 0.030
5: C1-C2-C3-C4 -147°; C2-C1-C17-C18 65°; C2 on C3 equatorial; C8 on C7 equatorial; C15 on C16 axial, 0.031